Computed positions (Å), a relaxed molecule. Atoms in the order of the SMILES, hydrogens last

C=C/C=C(/C(=O)C(F)F)c1ccccc1:

Double bonds: C1=C2, C3=C4, C5=O6
Aromatic bonds: C10:C11, C10:C15, C11:C12, C12:C13, C13:C14, C14:C15

C3=C4 E: C2 and C5 on opposite sides

atom x y z
C1 -0.009 -3.302 1.391
C2 -0.172 -2.095 0.834
C3 0.916 -1.145 0.736
C4 0.805 0.086 0.187
C5 1.954 1.008 0.122
O6 1.880 2.117 -0.368
C7 3.322 0.601 0.682
F8 3.237 0.315 2.006
F9 3.791 -0.508 0.056
C10 -0.472 0.589 -0.383
C11 -0.782 0.366 -1.724
C12 -1.984 0.823 -2.252
C13 -2.885 1.509 -1.445
C14 -2.578 1.740 -0.109
C15 -1.376 1.285 0.420
H16 0.949 -3.609 1.788
H17 -0.827 -4.004 1.461
H18 -1.136 -1.800 0.440
H19 1.867 -1.467 1.138
H20 4.028 1.415 0.539
H21 -0.081 -0.168 -2.351
H22 -2.217 0.643 -3.292
H23 -3.821 1.862 -1.856
H24 -3.274 2.275 0.522
H25 -1.137 1.463 1.459